Calculated dissociation curves of methanethiol (CS) and carbon disulfide (S=C=S), S···S (gas phase, molecules kept rigid in the shapes that they have in contact, zero with the same shapes far apart, ±0.1 kcal/mol):

{"distance_angstrom": 3.71, "interaction_energy_kcal_per_mol": -1.2}
{"distance_angstrom": 3.91, "interaction_energy_kcal_per_mol": -2.1}
{"distance_angstrom": 4.11, "interaction_energy_kcal_per_mol": -2.3}
{"distance_angstrom": 4.31, "interaction_energy_kcal_per_mol": -2.2}
{"distance_angstrom": 4.51, "interaction_energy_kcal_per_mol": -1.9}
{"distance_angstrom": 4.81, "interaction_energy_kcal_per_mol": -1.5}
{"distance_angstrom": 5.11, "interaction_energy_kcal_per_mol": -1.1}
{"distance_angstrom": 5.61, "interaction_energy_kcal_per_mol": -0.7}
{"distance_angstrom": 6.11, "interaction_energy_kcal_per_mol": -0.4}
{"distance_angstrom": 7.11, "interaction_energy_kcal_per_mol": -0.1}
{"distance_angstrom": 8.11, "interaction_energy_kcal_per_mol": -0.1}
{"distance_angstrom": 10.11, "interaction_energy_kcal_per_mol": 0.0}